**Enthalpies of isomers (calculated, isolated molecules, 298.15 K)**

C8H13F3 (±0.9 kJ/mol)

{"isomer": "C[C@H]1CCCC[C@@H]1C(F)(F)F", "delta_h_relative_to_the_lowest_isomer_listed_kj_per_mol": 0}
{"isomer": "C[C@H]1CCCC[C@H]1C(F)(F)F", "delta_h_relative_to_the_lowest_isomer_listed_kj_per_mol": 4}

C5H6F4OS (±2 kJ/mol)

{"isomer": "O=C(CC(F)(F)F)SCCF", "delta_h_relative_to_the_lowest_isomer_listed_kj_per_mol": 0}
{"isomer": "FCCC(=S)OCC(F)(F)F", "delta_h_relative_to_the_lowest_isomer_listed_kj_per_mol": 59}
{"isomer": "FC(F)COC(=S)CC(F)F", "delta_h_relative_to_the_lowest_isomer_listed_kj_per_mol": 74}